Calculated isomers (gas phase, 298.15 K)

C11H9NOS (±3 kJ/mol)

isomer	ΔH relative to the lowest isomer listed (kJ/mol)
N#Cc1ccc(/C=C/C(=O)CS)cc1	97.3
CC(=O)c1csc(-c2ccccc2)n1	5.1
O=C(Nc1ccccc1)c1ccsc1	0.0

C18H18N2O3 (±4 kJ/mol)

isomer	ΔH relative to the lowest isomer listed (kJ/mol)
C=C[C@H]1CC[C@](NC)(C(=O)c2ccc(C#N)cc2)[C@H](C#CO)O1	272.6
N#C/C(=N\c1cc(O)cc2ccccc12)[C@H](O)C1CCOCC1	0.0

C7H10O3S (±0.9 kJ/mol)

isomer	ΔH relative to the lowest isomer listed (kJ/mol)
C=C(/C=C\[C@H]1CO1)S(C)(=O)=O	14.9
C=C(/C=C/[C@H]1CO1)S(C)(=O)=O	0.0

C10H12ClN (±0.9 kJ/mol)

isomer	ΔH relative to the lowest isomer listed (kJ/mol)
C/N=C(/Cl)CCc1ccccc1	15.7
C/N=C(\Cl)CCc1ccccc1	0.0

C15H25NO5 (±1.3 kJ/mol)

isomer	ΔH relative to the lowest isomer listed (kJ/mol)
CC[C@H]1CNC[C@H]2[C@@](OC)(OC(C)=O)CCC[C@]12C(=O)O	25.1
CC[C@H]1CNC[C@@H]2[C@](OC)(OC(C)=O)CCC[C@]12C(=O)O	6.6
CC[C@H]1CNC[C@H]2[C@](OC)(OC(C)=O)CCC[C@]12C(=O)O	4.6
CC[C@H]1CNC[C@@H]2[C@](OC)(OC(C)=O)CCC[C@@]12C(=O)O	0.0

C18H26OS2 (±1.3 kJ/mol)

isomer	ΔH relative to the lowest isomer listed (kJ/mol)
c1ccc(O[C@H]2C[C@@H](CC[C@H]3CCCCSC3)CS2)cc1	6.2
c1ccc(O[C@H]2C[C@@H](CC[C@@H]3CCCCSC3)CS2)cc1	3.7
c1ccc(O[C@H]2C[C@H](CC[C@H]3CCCCSC3)CS2)cc1	0.6
c1ccc(O[C@H]2C[C@H](CC[C@@H]3CCCCSC3)CS2)cc1	0.0

C11H19N3O2S2 (±1.2 kJ/mol)

isomer	ΔH relative to the lowest isomer listed (kJ/mol)
CO[C@H]1C[C@H]([C@@H](S)c2cc(N(C)O)n[nH]2)C[C@@H]1S	3.5
CO[C@H]1C[C@H]([C@H](S)c2cc(N(C)O)n[nH]2)C[C@@H]1S	3.2
CO[C@H]1C[C@H]([C@H](S)c2cc(N(C)O)n[nH]2)C[C@H]1S	0.8
CO[C@H]1C[C@H]([C@@H](S)c2cc(N(C)O)n[nH]2)C[C@H]1S	0.0

C9H14N2OS (±1 kJ/mol)

isomer	ΔH relative to the lowest isomer listed (kJ/mol)
C[S@](=O)C[C@@H](CN)c1ccncc1	2.0
C[S@](=O)C[C@H](CN)c1ccncc1	0.0